Acidities (calculated, gas phase, 298.15 K, ±2 kJ/mol):

CC(=O)Nc1cscc1C(N)=O

ion formed	atom	deprotonation enthalpy (kJ/mol)
CC(=O)[N-]c1cscc1C(N)=O	N	1409
CC(=O)Nc1cscc1C([NH-])=O	N	1429
[CH2-]C(=O)Nc1cscc1C(N)=O	C	1514

CN(Cc1ccc(Cl)cc1)C(=O)CB(O)O

ion formed	atom	deprotonation enthalpy (kJ/mol)
CN(Cc1ccc(Cl)cc1)C(=O)CB([O-])O	O	1446
CN(Cc1ccc(Cl)cc1)C(=O)[CH-]B(O)O	C	1458

COC(=O)c1cccc(OCS)c1

ion formed	atom	deprotonation enthalpy (kJ/mol)
COC(=O)c1cccc(OC[S-])c1	S	1420